A distorted molecule: calculated forces (kcal/mol/Å, ±0.2) and positions (Å); atoms in the order of the SMILES, hydrogens last

CS(=O)(=O)/N=C/C=C/CF

Energy above the relaxed shape: 263.5 kcal/mol

{"atoms": ["C", "S", "O", "O", "N", "C", "C", "C", "C", "F", "H", "H", "H", "H", "H", "H", "H", "H"],
 "forces": [[115.3, -31.0, -259.7], [-209.6, -103.3, -99.6], [47.7, 34.2, 108.3], [21.9, 60.3, -20.4], [272.1, -95.4, 7.2], [-141.9, 10.0, 60.3], [-645.2, -740.6, -130.0], [7.8, 34.5, 38.6], [-114.6, -58.1, -117.1], [136.1, 112.9, 63.8], [49.9, 38.3, 179.1], [-18.4, -37.1, 43.1], [-44.6, 62.1, 37.3], [-1.8, 59.0, 1.2], [503.3, 719.9, 15.4], [30.9, -11.5, 14.7], [27.5, -31.9, 59.5], [-36.3, -22.2, -1.8]],
 "positions": [[2.839, -2.322, -0.121], [1.326, -2.017, -0.591], [1.025, -2.249, -2.106], [0.563, -3.02, 0.226], [0.837, -0.423, -0.173], [-0.268, -0.045, -0.303], [-0.423, 1.187, 0.625], [-1.784, 1.492, 0.26], [-2.355, 2.834, 0.62], [-1.531, 3.56, 1.181], [3.166, -2.094, 0.722], [3.418, -1.546, -0.892], [3.293, -3.374, -0.609], [-0.997, -0.928, -0.564], [-0.033, 1.807, 0.615], [-2.589, 0.942, -0.283], [-2.821, 3.367, -0.438], [-3.15, 2.819, 1.333]]}